## Deprotonation enthalpies, computed (gas phase, 298.15 K, ±2 kJ/mol)

### N#CCC(F)CC1CCC1

ion formed	atom	deprotonation enthalpy (kJ/mol)
N#C[CH-]C(F)CC1CCC1	C	1503

### N#Cc1ccc(C(F)CS)cc1

ion formed	atom	deprotonation enthalpy (kJ/mol)
N#Cc1ccc(C(F)C[S-])cc1	S	1412

### NC(=O)CC(F)Cc1ccccc1

ion formed	atom	deprotonation enthalpy (kJ/mol)
[NH-]C(=O)CC(F)Cc1ccccc1	N	1475
NC(=O)[CH-]C(F)Cc1ccccc1	C	1521

### NC(=O)CC(F)OC(F)(F)F

ion formed	atom	deprotonation enthalpy (kJ/mol)
[NH-]C(=O)CC(F)OC(F)(F)F	N	1458

### NCC(F)Cc1ccc(F)cc1

ion formed	atom	deprotonation enthalpy (kJ/mol)
[NH-]CC(F)Cc1ccc(F)cc1	N	1597

### NCC(F)Cl

ion formed	atom	deprotonation enthalpy (kJ/mol)
[NH-]CC(F)Cl	N	1600